Electron affinities of radicals (calculated, gas phase, 298.15 K, ±0.5 kcal/mol)

radical,anion,electron affinity (kcal/mol)
[CH2]S(=O)(=O)c1ccc(C(C)C)s1,[CH2-]S(=O)(=O)c1ccc(C(C)C)s1,55.0